Vibrations of CN(C)C/C=C/C[N+](=O)[O-], C6H12N2O2 (computed, gas phase, harmonic)

Vibrational wavenumbers, cm⁻¹: 22, 32, 58, 112, 116, 201, 257, 266, 306, 336, 372, 393, 457, 481, 536, 655, 728, 828, 886, 932, 954, 991, 1009, 1054, 1069, 1112, 1125, 1140, 1186, 1211, 1223, 1281, 1308, 1321, 1328, 1360, 1403, 1410, 1444, 1471, 1481, 1490, 1493, 1505, 1507, 1518, 1614, 1727, 2925, 2939, 2945, 3054, 3079, 3088, 3095, 3127, 3135, 3152, 3168, 3181
Zero-point energy: 116.6 kcal/mol
Entropy at 298.15 K (vibrations below 60 cm^-1 counted as 60): 440.5 J/(mol K)
Rotational constants (GHz): 3.060, 0.516, 0.485